# Calculated reaction thermochemistry (gas phase, 298.15 K, ±0.03 eV)

reaction	type	ΔH (eV)	ΔG (eV)	log10 K
O=C(O)Cc1cc(Cl)cnc1C(F)F + hydrogen chloride, Cl -> O=C(O)Cc1cccnc1C(F)F + chlorine, ClCl	reverse of the chlorination of the aromatic ring	1.216	1.193	-20.2
CCc1cccnc1C(F)F + formic acid, O=CO -> O=C(O)Cc1cccnc1C(F)F + methane, C	reverse of the exchange of groups with methane	-0.358	-0.276	4.7
Cc1ncccc1CC(=O)O + FCF -> O=C(O)Cc1cccnc1C(F)F + methane, C	reverse of the exchange of groups with methane	-0.204	-0.110	1.9
Cc1cccnc1C(F)F + carbon dioxide, O=C=O -> O=C(O)Cc1cccnc1C(F)F	reverse of the loss of carbon dioxide	0.367	0.847	-14.3
CC1CCC(Cl)C(Cl)C1 + hydrogen chloride, Cl -> CC1CCC(Cl)CC1 + chlorine, ClCl	reverse of the chlorination of a saturated carbon	1.326	1.289	-21.8
CC1CC=CCC1 + hydrogen chloride, Cl -> CC1CCC(Cl)CC1	reverse of the loss of hydrogen chloride	-0.718	-0.241	4.1
CC1CCC(Cl)CC1Cl + hydrogen chloride, Cl -> CC1CCC(Cl)CC1 + chlorine, ClCl	reverse of the chlorination of a saturated carbon	1.348	1.315	-22.2
CC1CCC(O)CC1 + hydrogen chloride, Cl -> CC1CCC(Cl)CC1 + water, O	reverse of the exchange of chlorine for hydroxyl	-0.260	-0.281	4.7